## Reaction thermochemistry, calculated (gas phase, 298.15 K, from a machine-learned potential, ±4 kJ/mol)

reaction: heat of reaction (kJ/mol)
COC(=O)C1CCCC(C(CCO)Cc2nnon2)C1 + chlorine (ClCl) ⇌ COC(=O)C1CCCC(C(CCO)Cc2nnon2)C1Cl + hydrogen chloride (Cl): -119
COC(=O)C1CCCC(C(CCO)Cc2nnon2)C1 + methane (C) ⇌ 1-propanol (CCCO) + COC(=O)C1CCCC(CCc2nnon2)C1: 14
COC(=O)C1CCCC(C(CCO)Cc2nnon2)C1 + chlorine (ClCl) ⇌ COC(=O)C1CCCC(C(Cl)(CCO)Cc2nnon2)C1 + hydrogen chloride (Cl): -119
COC(=O)C1CCCC(C(CCO)Cc2nnon2)C1 + methane (C) ⇌ COC(=O)C1CCCC(C)C1 + OCCCCc1nnon1: 12
COC(=O)C1CCCC(C(CCO)Cc2nnon2)C1 ⇌ COC(=O)C1CCCC(C(CC=O)Cc2nnon2)C1 + hydrogen ([H][H]): 71
COC(=O)C1CCCC(C(CCO)Cc2nnon2)C1 ⇌ C=CC(Cc1nnon1)C1CCCC(C(=O)OC)C1 + water (O): 40
COC(=O)C1CCCC(C(CCO)Cc2nnon2)C1 + water (O) ⇌ methanol (CO) + O=C(O)C1CCCC(C(CCO)Cc2nnon2)C1: 26
COC(=O)C1CCCCCC(N(C)C)N1 + methane (C) ⇌ CC1CCCCCC(N(C)C)N1 + methyl formate (COC=O): 49
COC(=O)C1CCCCCC(N(C)C)N1 + chlorine (ClCl) ⇌ COC(=O)C1NC(N(C)C)CCCCC1Cl + hydrogen chloride (Cl): -136
COC(=O)C1CCCCCC(N(C)C)N1 + water (O) ⇌ CN(C)C1CCCCCC(C(=O)O)N1 + methanol (CO): 16
COC(=O)C1CCCOC1N(C)c1ccccc1 + nitric acid (O[N+](=O)[O-]) ⇌ COC(=O)C1CCCOC1N(C)c1cccc([N+](=O)[O-])c1 + water (O): -111
COC(=O)C1CCCOC1N(C)c1ccccc1 + methane (C) ⇌ CC1CCCOC1N(C)c1ccccc1 + methyl formate (COC=O): 40
COC(=O)C1CCCOC1N(C)c1ccccc1 + water (O) ⇌ CN(c1ccccc1)C1OCCCC1C(=O)O + methanol (CO): 28
COC(=O)C1CCCOC1N(C)c1ccccc1 + chlorine (ClCl) ⇌ COC(=O)C1CCCOC1N(C)c1cccc(Cl)c1 + hydrogen chloride (Cl): -126
COC(=O)C1CCCOC1N(C)c1ccccc1 + chlorine (ClCl) ⇌ COC(=O)C1(Cl)CCCOC1N(C)c1ccccc1 + hydrogen chloride (Cl): -102
COC(=O)C1CCCOC1N(C)c1ccccc1 + chlorine (ClCl) ⇌ COC(=O)C1CCCOC1N(C)c1ccccc1Cl + hydrogen chloride (Cl): -122
COC(=O)C1CCCOC1N(C)c1ccccc1 + nitric acid (O[N+](=O)[O-]) ⇌ COC(=O)C1CCCOC1N(C)c1ccccc1[N+](=O)[O-] + water (O): -110
COC(=O)C1CCCOC1N(C)c1ccccc1 + chlorine (ClCl) ⇌ COC(=O)C1CCC(Cl)OC1N(C)c1ccccc1 + hydrogen chloride (Cl): -131